## Deprotonation enthalpies of C=C(C)COC(=S)CNC(C)=O, calculated (gas phase, 298.15 K, machine-learned potential, ±0.5 kcal/mol)

ion formed: atom | deprotonation enthalpy (kcal/mol)
- C=C(C)COC(=S)C[N-]C(C)=O: N | 351.8
- C=C(C)COC(=S)CNC([CH2-])=O: C | 368.6